## Calculated enthalpies of isomers of C10H18OS (isolated molecules, 298.15 K, from a machine-learned potential, ±0.2 kcal/mol)

isomer	relative enthalpy (kcal/mol)
CC(C)(C)[C@H]1CCC(=O)[C@@H](S)C1	0.0
CC(C)(C)[C@H]1CCC(=O)[C@H](S)C1	0.2